Bond lengths and angles, computed (isolated molecules, atoms numbered as in the SMILES, hydrogens last)

N#Cc1cncc(C(=O)[C@@H]2CC[C@H]3CCCC[C@H]3C2)n1

bond: length (Å)
N1#C2: 1.157
C2-C3: 1.440
C3:C4: 1.394
C4:N5: 1.333
N5:C6: 1.331
C6:C7: 1.399
C7-C8: 1.509
C8=O9: 1.213
C8-C10: 1.504
C10-C11: 1.523
C11-C12: 1.525
C12-C13: 1.529
C13-C14: 1.530
C14-C15: 1.526
C15-C16: 1.525
C16-C17: 1.525
C17-C18: 1.529
C18-C19: 1.529
C7:N20: 1.331
N20:C3: 1.335
C19-C10: 1.539
C18-C13: 1.536
C4-H21: 1.081
C6-H22: 1.080
C10-H23: 1.092
C11-H24: 1.091
C11-H25: 1.092
C12-H26: 1.092
C12-H27: 1.093
C13-H28: 1.096
C14-H29: 1.094
C14-H30: 1.092
C15-H31: 1.091
C15-H32: 1.093
C16-H33: 1.094
C16-H34: 1.091
C17-H35: 1.093
C17-H36: 1.092
C18-H37: 1.096
C19-H38: 1.092
C19-H39: 1.094

angle: value (degrees)
N1-C2-C3: 178.1
C2-C3-C4: 120.0
C2-C3-N20: 117.5
C4-C3-N20: 122.4
C3-C4-N5: 121.5
C4-N5-C6: 116.2
N5-C6-C7: 122.2
C6-C7-C8: 119.8
C6-C7-N20: 121.7
C8-C7-N20: 118.5
C7-C8-O9: 118.5
C7-C8-C10: 117.8
O9-C8-C10: 123.8
C8-C10-C11: 111.9

N#Cc1cncc(SCC(F)(F)F)c1Cl

bond: length (Å)
N1#C2: 1.158
C2-C3: 1.430
C3:C4: 1.397
C4:N5: 1.329
N5:C6: 1.332
C6:C7: 1.398
C7-S8: 1.764
S8-C9: 1.804
C9-C10: 1.510
C10-F11: 1.338
C10-F12: 1.332
C10-F13: 1.337
C7:C14: 1.395
C14-Cl15: 1.711
C14:C3: 1.397
C4-H16: 1.082
C6-H17: 1.082
C9-H18: 1.087
C9-H19: 1.088

angle: value (degrees)
N1-C2-C3: 178.5
C2-C3-C4: 119.8
C2-C3-C14: 121.7
C4-C3-C14: 118.5
C3-C4-N5: 123.5
C4-N5-C6: 117.2
N5-C6-C7: 124.6
C6-C7-S8: 118.9
C6-C7-C14: 117.4
S8-C7-C14: 123.6
C7-S8-C9: 101.2
S8-C9-C10: 114.0
C9-C10-F11: 109.8
C9-C10-F12: 112.3

N#Cc1cnccc1CCO

bond: length (Å)
N1#C2: 1.159
C2-C3: 1.433
C3:C4: 1.397
C4:N5: 1.329
N5:C6: 1.337
C6:C7: 1.389
C7:C8: 1.389
C8-C9: 1.499
C9-C10: 1.519
C10-O11: 1.419
C8:C3: 1.400
C4-H12: 1.082
C6-H13: 1.082
C7-H14: 1.080
C9-H15: 1.090
C9-H16: 1.090
C10-H17: 1.093
C10-H18: 1.092
O11-H19: 0.958

angle: value (degrees)
N1-C2-C3: 178.7
C2-C3-C4: 119.7
C2-C3-C8: 120.4
C4-C3-C8: 119.9
C3-C4-N5: 123.3
C4-N5-C6: 116.8
N5-C6-C7: 124.0
C6-C7-C8: 119.7
C7-C8-C9: 122.1
C7-C8-C3: 116.3
C9-C8-C3: 121.6
C8-C9-C10: 111.8
C9-C10-O11: 107.3